Computed enthalpies of homolysis (isolated molecules, 298.15 K, ±2 kJ/mol):

COc1ccncc1C(=O)O:

bond  radicals formed             enthalpy of homolysis (kJ/mol)
C-O   [CH3] + [O]c1ccncc1C(=O)O   292.1
C-H   [CH2]Oc1ccncc1C(=O)O + [H]  416.4
C-O   C[O] + O=C(O)c1[c]ccnc1     423.7
C-C   COc1[c]cncc1 + O=[C]O       432.0
C-O   COc1ccncc1[C]=O + [OH]      450.3
C-H   COc1c[c]ncc1C(=O)O + [H]    450.4
O-H   COc1ccncc1C([O])=O + [H]    454.3
C-H   COc1ccn[c]c1C(=O)O + [H]    456.0
C-H   COc1[c]cncc1C(=O)O + [H]    473.3

COc1ccncc1C(C)=O:

bond  radicals formed             enthalpy of homolysis (kJ/mol)
C-O   [CH3] + CC(=O)c1cnccc1[O]   298.6
C-C   COc1ccncc1[C]=O + [CH3]     352.3
C-C   COc1[c]cncc1 + C[C]=O       399.2
C-H   [CH2]C(=O)c1cnccc1OC + [H]  401.1
C-H   [CH2]Oc1ccncc1C(C)=O + [H]  413.1
C-O   C[O] + CC(=O)c1[c]ccnc1     420.0
C-H   COc1c[c]ncc1C(C)=O + [H]    449.4
C-H   COc1ccn[c]c1C(C)=O + [H]    457.2
C-H   COc1[c]cncc1C(C)=O + [H]    471.8

COc1ccncc1C(C)C:

bond  radicals formed            enthalpy of homolysis (kJ/mol)
C-O   [CH3] + CC(C)c1cnccc1[O]   290.0
C-C   C[CH]c1cnccc1OC + [CH3]    319.6
C-H   COc1ccncc1[C](C)C + [H]    374.8
C-H   [CH2]Oc1ccncc1C(C)C + [H]  411.3
C-C   COc1[c]cncc1 + C[CH]C      422.4
C-H   [CH2]C(C)c1cnccc1OC + [H]  424.7
C-O   C[O] + CC(C)c1[c]ccnc1     425.8
C-H   COc1ccn[c]c1C(C)C + [H]    445.6
C-H   COc1c[c]ncc1C(C)C + [H]    447.8
C-H   COc1[c]cncc1C(C)C + [H]    471.2

COc1ccncc1C1CC1:

bond  radicals formed            enthalpy of homolysis (kJ/mol)
C-O   [CH3] + [O]c1ccncc1C1CC1   281.0
C-H   COc1ccncc1[C]1CC1 + [H]    407.7
C-H   [CH2]Oc1ccncc1C1CC1 + [H]  411.4
C-O   C[O] + [c]1ccncc1C1CC1     424.4
C-H   COc1ccn[c]c1C1CC1 + [H]    445.1
C-H   COc1c[c]ncc1C1CC1 + [H]    447.7
C-H   COc1ccncc1C1[CH]C1 + [H]   454.0
C-C   COc1[c]cncc1 + [CH]1CC1    469.6
C-H   COc1[c]cncc1C1CC1 + [H]    471.8